**Calculated isomers (gas phase, 298.15 K)**

**C4H8ClNO (±0.17 kcal/mol)**

isomer	relative enthalpy (kcal/mol)
COC/C=N\CCl	2.0
COC/C=N/CCl	0.0

**C9H14OS2 (±0.5 kcal/mol)**

isomer	relative enthalpy (kcal/mol)
C=C[C@H](S/C=C/[S@@](C)=O)C1CC1	67.6
C=CC[C@H](C=C)S/C=C/[S@@](C)=O	61.9
CS[C@H]1[C@@H](C=O)SC[C@]2(C)C[C@H]12	26.6
C1CC23CCSC[C@H]2O[C@@H]3CS1	21.0
C[S@](=O)c1ccc(C(C)(C)C)s1	19.1
C1C[C@H]2CSC[C@@H]3SCC[C@]23O1	0.0

**C13H19F2NO4 (±0.9 kcal/mol)**

isomer	relative enthalpy (kcal/mol)
CC(=O)N[C@](CO)(C(C)=O)[C@]12CC[C@@]1(C(F)F)CCO2	45.6
N[C@H]1[C@@H](C(=O)OC2CCCCC2)[C@H](C(=O)O)CC1(F)F	0.0

**C12H15N3O3 (±0.3 kcal/mol)**

isomer	relative enthalpy (kcal/mol)
O=C(Nc1ccncc1)N[C@H]1CC[C@H](C(=O)O)C1	3.5
O=C(Nc1ccncc1)N[C@H]1CC[C@@H](C(=O)O)C1	0.0

**C7H13NO4 (±0.5 kcal/mol)**

isomer	relative enthalpy (kcal/mol)
CC(=O)[C@H](O)C(=O)OCN(C)C	27.2
COCC(=O)C[C@H](O)NC(C)=O	20.5
COCCC(=O)C[C@H](O)C(N)=O	18.0
COCCC(=O)N(C)CC(=O)O	16.8
COC(=O)CNC(=O)CCCO	8.2
CC(=O)O[C@H](NC(C)C)C(=O)O	0.0

**C18H28N2 (±0.3 kcal/mol)**

isomer	relative enthalpy (kcal/mol)
c1cc2c([nH]1)CC[C@H](C[C@H]1CCC[C@@H]3CNCC[C@H]31)C2	8.5
c1cc2c([nH]1)CC[C@H](C[C@H]1CCC[C@@H]3CNCC[C@@H]31)C2	8.2
c1cc2c([nH]1)CC[C@H](C[C@H]1CCC[C@H]3CNCC[C@H]31)C2	7.4
c1cc2c([nH]1)CC[C@H](C[C@H]1CCC[C@H]3CNCC[C@@H]31)C2	0.0